A distorted molecule: calculated positions (bohr), relaxed positions (bohr), forces (hartree/bohr, ±0.00018) and work on the way back, half of force times distance (hartree); atoms in the order of the SMILES, hydrogens last

O=C/C=C/C=O:

10
positions, relaxed positions, forces, work
O -5.331 -0.860 -0.869 -5.428 -0.877 -0.837 0.0002 -0.0083 0.0100 0.0002
C -3.315 -1.301 0.144 -3.377 -1.263 0.091 -0.0081 0.0307 -0.0358 0.0018
C -1.083 0.293 -0.516 -1.115 0.229 -0.542 -0.0599 -0.0059 -0.0117 0.0013
C 1.064 -0.289 0.475 1.122 -0.243 0.543 0.0843 0.0264 0.0271 0.0040
C 3.346 1.448 -0.077 3.375 1.265 -0.092 0.0951 -0.2438 0.2115 0.0221
O 5.553 0.861 0.810 5.423 0.923 0.862 -0.0849 0.0346 -0.0328 0.0057
H -3.055 -2.849 1.434 -3.089 -2.783 1.487 0.0031 -0.0108 0.0116 -0.0001
H -1.403 1.849 -1.824 -1.347 1.727 -1.918 0.0008 -0.0037 0.0033 0.0001
H 1.319 -1.785 1.864 1.360 -1.738 1.923 0.0008 0.0018 -0.0057 -0.0001
H 3.078 2.550 -1.305 3.079 2.758 -1.516 -0.0314 0.1787 -0.1774 0.0373

Sum of the work: 0.0723 hartree. Energy above the relaxed shape: 0.0626 hartree